## Bonds broken and formed, computed (isolated molecules, 298.15 K, bond dissociation enthalpies in kJ/mol, ±2 kJ/mol)

[SiH3]N1CC1 + CCl (chloromethane) -> CC1CN1[SiH3] + Cl (hydrogen chloride); broken C-H in [SiH3]N1CC1 431, C-Cl in CCl (chloromethane) 350; formed C-C in CC1CN1[SiH3] 398, H-Cl in Cl (hydrogen chloride) 431; ΔH 781 - 829 = -48 kJ/mol

CC#COC(C)=O + BrBr (bromine) -> CC#CBr + CC(=O)OBr; broken C-O in CC#COC(C)=O 455, Br-Br in BrBr (bromine) 192; formed C-Br in CC#CBr 400, O-Br in CC(=O)OBr 178; ΔH 647 - 578 = 69 kJ/mol

C=NC(=O)CNC(C)=O + F (hydrogen fluoride) -> C=NC(=O)CF + CC(N)=O (acetamide); broken C-N in C=NC(=O)CNC(C)=O 381, F-H in F (hydrogen fluoride) 570; formed C-F in C=NC(=O)CF 431, N-H in CC(N)=O (acetamide) 467; ΔH 951 - 898 = 53 kJ/mol